**Calculated bond lengths and angles (isolated molecules, atoms numbered as in the SMILES, hydrogens last)**

**O=C1N[C@@H](B(O)O)[C@H]1c1ccccc1**

bond: length (Å)
O1=C2: 1.203
C2-N3: 1.365
N3-C4: 1.475
C4-B5: 1.586
B5-O6: 1.359
B5-O7: 1.361
C4-C8: 1.570
C8-C9: 1.497
C9:C10: 1.395
C10:C11: 1.391
C11:C12: 1.390
C12:C13: 1.391
C13:C14: 1.391
C8-C2: 1.544
C14:C9: 1.398

angle: value (degrees)
O1-C2-N3: 133.0
O1-C2-C8: 135.0
N3-C2-C8: 92.0
C2-N3-C4: 95.5
N3-C4-B5: 115.1
N3-C4-C8: 86.9
B5-C4-C8: 120.6
C4-B5-O6: 125.1
C4-B5-O7: 116.0
O6-B5-O7: 118.8
C4-C8-C9: 118.0
C4-C8-C2: 85.0
C9-C8-C2: 118.0
C8-C9-C10: 121.6

**O=C1N[C@@H](Br)[C@@H]1CO**

bond: length (Å)
O1=C2: 1.200
C2-N3: 1.373
N3-C4: 1.435
C4-Br5: 1.950
C4-C6: 1.545
C6-C7: 1.513
C7-O8: 1.416
C6-C2: 1.538

angle: value (degrees)
O1-C2-N3: 133.0
O1-C2-C6: 135.6
N3-C2-C6: 91.1
C2-N3-C4: 95.4
N3-C4-Br5: 114.8
N3-C4-C6: 88.6
Br5-C4-C6: 115.4
C4-C6-C7: 116.9
C4-C6-C2: 84.7
C7-C6-C2: 114.4
C6-C7-O8: 111.8

**O=C(O)[C@H]1NC(=O)[C@@H]1Cc1ccccc1**

bond: length (Å)
O1=C2: 1.200
C2-O3: 1.348
C2-C4: 1.503
C4-N5: 1.449
N5-C6: 1.368
C6=O7: 1.201
C6-C8: 1.541
C8-C9: 1.523
C9-C10: 1.505
C10:C11: 1.395
C11:C12: 1.391
C12:C13: 1.390
C13:C14: 1.391
C14:C15: 1.390
C8-C4: 1.560
C15:C10: 1.396

angle: value (degrees)
O1-C2-O3: 123.6
O1-C2-C4: 125.9
O3-C2-C4: 110.4
C2-C4-N5: 115.0
C2-C4-C8: 114.8
N5-C4-C8: 87.8
C4-N5-C6: 95.9
N5-C6-O7: 133.3
N5-C6-C8: 91.5
O7-C6-C8: 135.1
C6-C8-C9: 117.2
C6-C8-C4: 84.8
C9-C8-C4: 118.7
C8-C9-C10: 113.3

**O=C1N[C@@H](C(=O)O)[C@H]1Cc1ccccc1**

bond: length (Å)
O1=C2: 1.200
C2-N3: 1.370
N3-C4: 1.451
C4-C5: 1.507
C5=O6: 1.202
C5-O7: 1.343
C4-C8: 1.570
C8-C9: 1.522
C9-C10: 1.507
C10:C11: 1.394
C11:C12: 1.392
C12:C13: 1.389
C13:C14: 1.392
C14:C15: 1.389
C8-C2: 1.539
C15:C10: 1.396

angle: value (degrees)
O1-C2-N3: 133.2
O1-C2-C8: 135.2
N3-C2-C8: 91.6
C2-N3-C4: 96.1
N3-C4-C5: 115.2
N3-C4-C8: 87.4
C5-C4-C8: 115.3
C4-C5-O6: 125.5
C4-C5-O7: 110.6
O6-C5-O7: 123.9
C4-C8-C9: 119.1
C4-C8-C2: 84.9
C9-C8-C2: 113.1
C8-C9-C10: 113.8

**O=C(O)[C@H]1NC(=O)[C@@H]1O**

bond: length (Å)
O1=C2: 1.201
C2-O3: 1.343
C2-C4: 1.503
C4-N5: 1.450
N5-C6: 1.372
C6=O7: 1.198
C6-C8: 1.548
C8-O9: 1.386
C8-C4: 1.572

angle: value (degrees)
O1-C2-O3: 124.0
O1-C2-C4: 125.1
O3-C2-C4: 110.9
C2-C4-N5: 114.6
C2-C4-C8: 114.8
N5-C4-C8: 87.3
C4-N5-C6: 96.5
N5-C6-O7: 133.4
N5-C6-C8: 91.2
O7-C6-C8: 135.4
C6-C8-O9: 119.6
C6-C8-C4: 84.9
O9-C8-C4: 119.6

**O=C1N[C@@H](C(=O)O)[C@H]1O**

bond: length (Å)
O1=C2: 1.197
C2-N3: 1.375
N3-C4: 1.451
C4-C5: 1.505
C5=O6: 1.204
C5-O7: 1.340
C4-C8: 1.583
C8-O9: 1.383
C8-C2: 1.549

angle: value (degrees)
O1-C2-N3: 133.3
O1-C2-C8: 135.8
N3-C2-C8: 90.9
C2-N3-C4: 96.5
N3-C4-C5: 114.6
N3-C4-C8: 86.8
C5-C4-C8: 109.7
C4-C5-O6: 124.1
C4-C5-O7: 111.9
O6-C5-O7: 123.9
C4-C8-O9: 119.5
C4-C8-C2: 84.7
O9-C8-C2: 118.7